Enthalpies of isomers (calculated, gas phase, 298.15 K)

C16H20N2 (±0.3 kcal/mol)

isomer: relative enthalpy (kcal/mol)
C(#C[C@]12CCCCC[C@@H]1NCC2)c1cccnc1: 1.1
C(#C[C@]12CCCCC[C@H]1NCC2)c1cccnc1: 0.0

C7H10N2O2 (±0.2 kcal/mol)

N#C[C@](N)(C[C@H]1CO1)[C@H]1CO1: 0.5
N#C[C@](N)(C[C@@H]1CO1)[C@@H]1CO1: 0.4
N#C[C@](N)(C[C@H]1CO1)[C@@H]1CO1: 0.2
N#C[C@](N)(C[C@@H]1CO1)[C@H]1CO1: 0.0

C9H8BrN3O2 (±0.7 kcal/mol)

N#C[C@](N)(CBr)c1ccc([N+](=O)[O-])cc1: 45.4
Cc1c(C#N)ccc(N(O)C(N)=O)c1Br: 0.0